Isomers, computed (gas phase, 298.15 K, ±0.2 kcal/mol)

C11H13BO2:

isomer	enthalpy above the lowest of these (kcal/mol)
OB(O)/C=C(\c1ccccc1)C1CC1	0.0
OB(O)/C=C(/c1ccccc1)C1CC1	0.9

C2H7BOS:

isomer	enthalpy above the lowest of these (kcal/mol)
COBCS	0.0
CB[S@@](C)=O	41.6

C4H7NO3S:

isomer	enthalpy above the lowest of these (kcal/mol)
NC(=O)CC(=O)[C@@H](O)S	0.0
NC(=O)CC(=S)OCO	4.5
N=C(CC(=O)O)OCS	4.7
O=CCNC(=O)OCS	5.5
N[C@@H](C=O)C(=O)OCS	15.2
CS(=O)(=O)/C=C/C(N)=O	18.3
CS(=O)(=O)[C@@H]1CNC1=O	23.8
CS(=O)(=O)CC(N)=C=O	42.1